Conformers, calculated (isolated molecules, atoms numbered as in the SMILES, hydrogens last, from a machine-learned potential, ±0.004 eV)

O=C(O)C[SiH2]OCCc1ccccc1:

{"conformer": "1", "shape": "O1-C2-O3-H15 -7°; O1-C2-C4-Si5 116°; C2-C4-Si5-O6 -40°; C4-Si5-O6-C7 148°; Si5-O6-C7-C8 -147°", "energy_above_the_lowest_ev": 0.000}
{"conformer": "2", "shape": "O1-C2-O3-H15 1°; O1-C2-C4-Si5 -77°; C2-C4-Si5-O6 89°; C4-Si5-O6-C7 -49°; Si5-O6-C7-C8 -70°", "energy_above_the_lowest_ev": 0.060}
{"conformer": "3", "shape": "O1-C2-O3-H15 1°; O1-C2-C4-Si5 -84°; C2-C4-Si5-O6 71°; C4-Si5-O6-C7 -77°; Si5-O6-C7-C8 175°", "energy_above_the_lowest_ev": 0.093}
{"conformer": "4", "shape": "O1-C2-O3-H15 0°; O1-C2-C4-Si5 4°; C2-C4-Si5-O6 176°; C4-Si5-O6-C7 71°; Si5-O6-C7-C8 -128°", "energy_above_the_lowest_ev": 0.101}
{"conformer": "5", "shape": "O1-C2-O3-H15 1°; O1-C2-C4-Si5 -84°; C2-C4-Si5-O6 -175°; C4-Si5-O6-C7 70°; Si5-O6-C7-C8 125°", "energy_above_the_lowest_ev": 0.145}

C#CCOC(=O)CCl:

{"conformer": "1", "shape": "C2-C3-O4-C5 -180°; C3-O4-C5-O6 0°; O4-C5-C7-Cl8 179°", "energy_above_the_lowest_ev": 0.000}
{"conformer": "2", "shape": "C2-C3-O4-C5 81°; C3-O4-C5-O6 4°; O4-C5-C7-Cl8 -174°", "energy_above_the_lowest_ev": 0.002}
{"conformer": "3", "shape": "C2-C3-O4-C5 82°; C3-O4-C5-O6 -1°; O4-C5-C7-Cl8 -61°", "energy_above_the_lowest_ev": 0.012}
{"conformer": "4", "shape": "C2-C3-O4-C5 179°; C3-O4-C5-O6 -3°; O4-C5-C7-Cl8 -75°", "energy_above_the_lowest_ev": 0.014}
{"conformer": "5", "shape": "C2-C3-O4-C5 80°; C3-O4-C5-O6 5°; O4-C5-C7-Cl8 76°", "energy_above_the_lowest_ev": 0.020}

CSC/C(=N/O)OC(C)=O:

{"conformer": "1", "shape": "C1-S2-C3-C4 -67°; S2-C3-C4-N5 118°; C4-N5-O6-H16 178°; C3-C4-O7-C8 111°; C4-O7-C8-C9 177°", "energy_above_the_lowest_ev": 0.000}
{"conformer": "2", "shape": "C1-S2-C3-C4 58°; S2-C3-C4-N5 -126°; C4-N5-O6-H16 179°; C3-C4-O7-C8 51°; C4-O7-C8-C9 -167°", "energy_above_the_lowest_ev": 0.049}
{"conformer": "3", "shape": "C1-S2-C3-C4 -66°; S2-C3-C4-N5 111°; C4-N5-O6-H16 -177°; C3-C4-O7-C8 -76°; C4-O7-C8-C9 179°", "energy_above_the_lowest_ev": 0.064}
{"conformer": "4", "shape": "C1-S2-C3-C4 -58°; S2-C3-C4-N5 125°; C4-N5-O6-H16 -179°; C3-C4-O7-C8 -53°; C4-O7-C8-C9 172°", "energy_above_the_lowest_ev": 0.077}